**Enthalpies of isomers of C8H16O3S, calculated (gas phase, 298.15 K, ±0.5 kcal/mol)**

isomer: enthalpy above the lowest of these (kcal/mol)
- COC(CC1CC1)(OC)[S@](C)=O: 29.7
- CC(C)(C)/C=C/OCS(C)(=O)=O: 0.0